**Calculated reaction thermochemistry (gas phase, 298.15 K, ±0.02 to 0.05 eV)**

reaction                                                                                                              heat of reaction (eV)  ΔG (eV)
CP(C)n1nc(OC(F)(F)F)nc1N + chlorine (ClCl) = CP(CCl)n1nc(OC(F)(F)F)nc1N + hydrogen chloride (Cl)                      -1.086                 -1.046
ON=Cc1cnsn1 + hydrogen ([H][H]) = ONCc1cnsn1                                                                          -0.559                 -0.193
ON=Cc1cnsn1 + methane (C) = C=NO + Cc1cnsn1                                                                           0.278                  0.173
CCCC(C)OC(=O)COC(C)=O + chlorine (ClCl) = CC(=O)OCC(=O)OC(C)CCCCl + hydrogen chloride (Cl)                            -1.265                 -1.208
CCCC(C)OC(=O)COC(C)=O + water (O) = acetic acid (CC(=O)O) + CCCC(C)OC(=O)CO                                           0.059                  -0.028
CSCNc1cccc(SC)c1 + chlorine (ClCl) = CSCNc1cccc(SC)c1Cl + hydrogen chloride (Cl)                                      -1.270                 -1.232
CSCNc1cccc(SC)c1 + nitric acid (O[N+](=O)[O-]) = CSCNc1cccc(SC)c1[N+](=O)[O-] + water (O)                             -1.171                 -1.085
O=C(O)CCC(=O)NO + chlorine (ClCl) = O=C(O)CC(Cl)C(=O)NO + hydrogen chloride (Cl)                                      -1.118                 -1.092
O=C(O)CCC(=O)NO + methane (C) = CC(=O)NO + propionic acid (CCC(=O)O)                                                  0.178                  0.043
CC(=O)CCP(C)(C)=O + hydroxylamine (NO) = CC(CCP(C)(C)=O)=NO + water (O)                                               -0.425                 -0.341
CC(=O)CCP(C)(C)=O + methane (C) = 2-butanone (CCC(C)=O) + trimethylphosphine oxide (CP(C)(C)=O)                       0.131                  0.014
C=Cc1cscc1O + hydrogen chloride (Cl) = CC(Cl)c1cscc1O                                                                 -0.683                 -0.207
C=Cc1cscc1O + hydrogen chloride (Cl) = Oc1cscc1CCCl                                                                   -0.586                 -0.146
COC(=O)c1cc(OC(C)=O)cc(C(F)(F)F)n1 + chlorine (ClCl) = CC(=O)Oc1cc(C(=O)OCCl)nc(C(F)(F)F)c1 + hydrogen chloride (Cl)  -1.194                 -1.149
COC(=O)c1cc(OC(C)=O)cc(C(F)(F)F)n1 + water (O) = acetic acid (CC(=O)O) + COC(=O)c1cc(O)cc(C(F)(F)F)n1                 -0.184                 -0.240
CON(C(=O)O)C1CO1 + chlorine (ClCl) = CON(C(=O)O)C1(Cl)CO1 + hydrogen chloride (Cl)                                    -1.238                 -1.196
CON(C(=O)O)C1CO1 + water (O) = CON(C(=O)O)C(O)CO                                                                      -1.076                 -0.589
CSc1nc(N(C)C(=O)c2nc(N)oc2C(CO)OCF)ns1 = C=C(OCF)c1oc(N)nc1C(=O)N(C)c1nsc(SC)n1 + water (O)                           0.283                  -0.198
CSc1nc(N(C)C(=O)c2nc(N)oc2C(CO)OCF)ns1 + methane (C) = methanol (CO) + CSc1nc(N(C)C(=O)c2nc(N)oc2C(C)OCF)ns1          0.191                  0.086
O=C(O)Cc1cnco1 + methane (C) = CCc1cnco1 + formic acid (O=CO)                                                         0.303                  0.220
O=C(O)Cc1cnco1 + methylamine (CN) = CNC(=O)Cc1cnco1 + water (O)                                                       -0.349                 -0.330